# Bond lengths and angles (computed, gas phase, atoms numbered as in the SMILES, hydrogens last)

## C[S@@](=O)CC(=S)OCBr

bond: length (Å)
C1-S2: 1.794
S2=O3: 1.478
S2-C4: 1.840
C4-C5: 1.488
C5=S6: 1.622
C5-O7: 1.351
O7-C8: 1.401
C8-Br9: 1.941

angle: value (degrees)
C1-S2-O3: 106.9
C1-S2-C4: 96.8
O3-S2-C4: 104.2
S2-C4-C5: 113.0
C4-C5-S6: 125.3
C4-C5-O7: 108.8
S6-C5-O7: 125.9
C5-O7-C8: 118.7
O7-C8-Br9: 111.0

## C[S@@](=O)CC(=S)OCCCl

bond: length (Å)
C1-S2: 1.791
S2=O3: 1.480
S2-C4: 1.848
C4-C5: 1.491
C5=S6: 1.633
C5-O7: 1.327
O7-C8: 1.436
C8-C9: 1.513
C9-Cl10: 1.781

angle: value (degrees)
C1-S2-O3: 106.5
C1-S2-C4: 98.1
O3-S2-C4: 107.7
S2-C4-C5: 110.3
C4-C5-S6: 124.2
C4-C5-O7: 108.9
S6-C5-O7: 126.8
C5-O7-C8: 119.2
O7-C8-C9: 108.7
C8-C9-Cl10: 108.1

## C[S@@](=O)CC(=S)OCc1ccc(C#N)cc1

bond: length (Å)
C1-S2: 1.793
S2=O3: 1.479
S2-C4: 1.839
C4-C5: 1.491
C5=S6: 1.632
C5-O7: 1.330
O7-C8: 1.436
C8-C9: 1.504
C9:C10: 1.394
C10:C11: 1.387
C11:C12: 1.396
C12-C13: 1.435
C13#N14: 1.158
C12:C15: 1.396
C15:C16: 1.387
C16:C9: 1.392

angle: value (degrees)
C1-S2-O3: 106.8
C1-S2-C4: 98.6
O3-S2-C4: 108.4
S2-C4-C5: 114.1
C4-C5-S6: 124.0
C4-C5-O7: 109.7
S6-C5-O7: 126.3
C5-O7-C8: 118.3
O7-C8-C9: 111.7
C8-C9-C10: 120.3
C8-C9-C16: 119.8
C10-C9-C16: 119.9
C9-C10-C11: 120.0
C10-C11-C12: 119.9